Bonds broken and formed, computed (isolated molecules, 298.15 K, bond dissociation enthalpies in kJ/mol, machine-learned potential, ±2 kJ/mol)

Cc1cc(Br)cc(C(N)=O)c1 + [H][H] → Br + Cc1cccc(C(N)=O)c1; broken Br-C in Cc1cc(Br)cc(C(N)=O)c1 343.0, H-H in [H][H] 435.4; formed Br-H in Br 364.7, C-H in Cc1cccc(C(N)=O)c1 471.6; ΔH 778.4 - 836.3 = -57.9 kJ/mol